**Geometry of O=C(/C=C/[C@@H](O)C1CCC1)B(O)O, C8H13BO4 (calculated, isolated molecules, Å, at the energy minimum)**

Rotational constants (GHz): 1.483, 0.333, 0.319

26
C8H13BO4
O 1.028 1.756 -3.450
C 1.265 0.931 -2.566
C 0.151 0.356 -1.802
C 0.307 -0.509 -0.790
C -0.834 -1.049 0.014
O -0.765 -2.468 0.105
C -0.793 -0.519 1.428
C -1.993 -0.816 2.352
C -1.850 0.616 2.914
C -1.051 0.987 1.645
B 2.831 0.592 -2.371
O 3.289 -0.306 -1.464
O 3.675 1.262 -3.183
H -0.837 0.693 -2.101
H 1.296 -0.842 -0.501
H -1.781 -0.743 -0.446
H -0.792 -2.829 -0.783
H 0.143 -0.828 1.898
H -2.907 -0.925 1.768
H -1.908 -1.653 3.039
H -1.216 0.632 3.799
H -2.760 1.175 3.121
H -0.190 1.644 1.749
H -1.705 1.383 0.867
H 4.246 -0.383 -1.492
H 3.151 1.842 -3.752